## Computed proton affinities (gas phase, 298.15 K, from a machine-learned potential, ±0.02 eV)

### COC(=O)c1ccnc(Br)c1

{"ion_formed": "COC(=O)c1cc[nH+]c(Br)c1", "atom": "N", "proton_affinity_ev": 9.341}
{"ion_formed": "COC(=[OH+])c1ccnc(Br)c1", "atom": "O", "proton_affinity_ev": 8.284}
{"ion_formed": "C[OH+]C(=O)c1ccnc(Br)c1", "atom": "O", "proton_affinity_ev": 7.406}

### COC(=O)c1ccnc(C(=O)OC)c1

{"ion_formed": "COC(=O)c1cc[nH+]c(C(=O)OC)c1", "atom": "N", "proton_affinity_ev": 9.718}
{"ion_formed": "COC(=O)c1ccnc(C(=[OH+])OC)c1", "atom": "O", "proton_affinity_ev": 9.157}
{"ion_formed": "COC(=O)c1cc(C(=[OH+])OC)ccn1", "atom": "O", "proton_affinity_ev": 8.447}
{"ion_formed": "COC(=O)c1cc(C(=O)[OH+]C)ccn1", "atom": "O", "proton_affinity_ev": 7.560}

### COC(=O)c1ccnc(C(C)=O)c1

{"ion_formed": "COC(=O)c1cc[nH+]c(C(C)=O)c1", "atom": "N", "proton_affinity_ev": 9.592}
{"ion_formed": "COC(=O)c1ccnc(C(C)=[OH+])c1", "atom": "O", "proton_affinity_ev": 9.047}
{"ion_formed": "COC(=[OH+])c1ccnc(C(C)=O)c1", "atom": "O", "proton_affinity_ev": 8.421}
{"ion_formed": "C[OH+]C(=O)c1ccnc(C(C)=O)c1", "atom": "O", "proton_affinity_ev": 7.536}